## Electron affinities of radicals, calculated (isolated molecules, 298.15 K, machine-learned potential, ±1.9 kJ/mol)

| radical | anion | electron affinity (kJ/mol) |
| --- | --- | --- |
| CC(C)([CH]C#N)C=O | CC(C)(C=O)[CH-]C#N | 199 |
| CC(C)([CH]C=O)C=O | CC(C)(C=O)[CH-]C=O | 203 |
| CC(C)(C)[S] | CC(C)(C)[S-] | 203 |
| CC(C)([CH]C(=O)O)C=O | CC(C)(C=O)[CH-]C(=O)O | 218 |
| CC(C)(C=O)CC([O])=O | CC(C)(C=O)CC(=O)[O-] | 358 |